Computed electron affinities of radicals (gas phase, 298.15 K, machine-learned potential, ±0.02 eV):

radical               anion                  electron affinity (eV)
[CH2]C(=O)OCNC(=O)NC  [CH2-]C(=O)OCNC(=O)NC  2.413
C[N]C(=O)NCOC(C)=O    C[N-]C(=O)NCOC(C)=O    2.644
CNC(=O)[N]COC(C)=O    CNC(=O)[N-]COC(C)=O    2.801